# Car of single atoms of S and Zn, Zn22S4, computed

Start (Å):
Zn -8.08 -0.16 0.09
Zn -5.76 -0.04 -0.09
Zn -3.29 0.07 -0.07
Zn -0.95 -0.03 0.02
Zn 1.43 0.03 0.05
Zn 3.73 -0.10 -0.11
Zn 6.12 0.00 -0.06
Zn 8.04 0.54 0.01
Zn 8.04 2.88 -0.02
Zn 6.07 3.29 -0.02
Zn 3.76 3.51 -0.00
Zn 2.77 5.64 0.05
Zn 0.98 6.38 0.09
Zn -1.45 6.39 0.03
Zn -3.52 5.92 -0.05
Zn -4.49 3.76 0.05
Zn -6.60 3.25 0.00
Zn -8.00 2.39 0.06
S -2.70 -2.47 0.07
S -7.17 -2.44 -0.01
S -5.90 -4.30 -0.07
S -3.69 -4.32 -0.03
Zn 7.12 -2.41 0.02
Zn 2.54 -2.41 -0.00
Zn 3.66 -4.45 -0.03
Zn 5.95 -4.40 0.09

Relaxed: Zn22S4
Energy released: 17.4 eV, ±2%

Relaxed positions (Å):
Zn (-8.64, -1.03, -0.04); Zn (-5.75, -0.61, 0.03); Zn (-3.50, 0.38, -0.85); Zn (-1.40, 1.74, -0.69); Zn (0.95, 2.25, -0.15); Zn (3.28, 1.72, 0.54); Zn (5.58, 1.09, 1.43); Zn (9.78, -0.05, 1.09); Zn (9.72, 2.55, 1.61); Zn (7.23, 2.96, 1.63); Zn (5.04, 3.58, 0.69); Zn (2.76, 4.19, -0.01); Zn (0.61, 4.90, -1.04); Zn (-1.71, 4.43, -1.55); Zn (-3.72, 2.92, -1.59); Zn (-5.80, 1.67, -1.29); Zn (-7.71, 0.25, -2.07); Zn (-7.82, 1.48, 0.19); S (-3.61, -1.98, -0.76); S (-6.92, -2.44, 1.06); S (-6.33, -3.77, -0.43); S (-5.30, -2.62, -1.78); Zn (7.28, -0.53, 0.98); Zn (3.68, -0.56, 1.38); Zn (4.15, -3.00, 0.95); Zn (6.75, -3.00, 0.74)

Heated to 2200 K, 1.5 ps at each temperature: Zn6S4 and 16 Zn

---

# Cube of single atoms of Be and O, Be9O10

Start (Å):
O (0.06, -0.05, -0.07); Be (1.75, 0.01, -0.12); O (3.40, 0.01, 0.04); Be (3.64, 1.55, -0.01); O (3.65, 3.20, 0.02); Be (2.35, 3.62, -0.03); O (0.60, 3.63, -0.02); Be (-0.03, 2.47, 0.03); O (-0.08, -0.07, 2.74); Be (2.56, 0.00, 3.61); O (3.51, 0.56, 3.56); Be (3.53, 2.40, 3.63); O (3.24, 3.64, 3.62); Be (1.53, 3.58, 3.64); O (0.08, 3.44, 3.64); Be (0.05, 1.73, 3.50); O (3.53, 0.14, 1.80); Be (3.58, 3.44, 1.74); O (-0.13, 3.70, 1.78)

Relaxed: Be9O10
Energy released: 3330 kJ/mol, ±2%

Relaxed positions (Å):
O 0.03 1.66 -1.04
Be 1.35 1.39 -1.54
O 2.77 1.48 -1.63
Be 3.58 2.20 -0.66
O 3.21 3.42 0.31
Be 1.76 3.79 0.44
O 0.61 4.29 -0.53
Be 0.07 2.78 -0.11
O 0.70 0.10 6.09
Be 2.15 0.15 5.93
O 3.19 0.63 5.08
Be 2.61 1.32 3.92
O 2.93 2.09 2.62
Be 1.36 2.23 2.48
O 0.92 1.49 3.73
Be 0.38 0.82 4.89
O 4.73 1.73 0.42
Be 3.72 2.46 1.42
O 0.74 2.97 1.31

---

# Tree of single atoms of N, N12

Start (Å):
N 0.02 0.08 0.06
N 0.01 1.28 0.01
N 0.07 2.73 0.06
N 0.09 3.97 0.02
N 0.01 5.25 -0.02
N 0.13 6.68 0.10
N -2.87 2.82 0.10
N -1.37 2.33 -0.00
N 1.42 2.37 -0.08
N 2.69 2.87 0.03
N -1.87 5.24 0.08
N 1.89 5.19 -0.08

Relaxed: 5 N2 (nitrogen) and 2 N
Energy released: 32.4 eV, ±2%